Enthalpies of homolysis (computed, gas phase, 298.15 K, from a machine-learned potential, ±0.5 kcal/mol)

C=NCc1ccc([N+](=O)[O-])cc1:

bond: radicals formed; enthalpy of homolysis (kcal/mol)
- C-N: C=[N] + [CH2]c1ccc([N+](=O)[O-])cc1; 60.0
- C-N: C=NCc1cc[c]cc1 + O=[N+][O-]; 74.3
- C-H: C=N[CH]c1ccc([N+](=O)[O-])cc1 + [H]; 77.0
- C-C: [CH2]N=C + O=[N+]([O-])c1cc[c]cc1; 90.9
- C-H: [CH]=NCc1ccc([N+](=O)[O-])cc1 + [H]; 97.7
- C-H: C=NCc1[c]cc([N+](=O)[O-])cc1 + [H]; 113.2
- C-H: C=NCc1c[c]c([N+](=O)[O-])cc1 + [H]; 115.3

C=NCc1ccccc1:

- C-N: C=[N] + [CH2]c1ccccc1; 60.4
- C-H: C=N[CH]c1ccccc1 + [H]; 76.9
- C-C: [CH2]N=C + [c]1ccccc1; 89.7
- C-H: [CH]=NCc1ccccc1 + [H]; 97.3
- C-H: C=NCc1[c]cccc1 + [H]; 112.5
- C-H: C=NCc1c[c]ccc1 + [H]; 112.6
- C-H: C=NCc1cc[c]cc1 + [H]; 112.8

C=NCc1ccco1:

- C-N: C=[N] + [CH2]c1ccco1; 56.7
- C-H: C=N[CH]c1ccco1 + [H]; 75.8
- C-H: [CH]=NCc1ccco1 + [H]; 97.8
- C-C: [CH2]N=C + [c]1ccco1; 98.5
- C-H: C=NCc1cc[c]o1 + [H]; 119.7
- C-H: C=NCc1c[c]co1 + [H]; 119.9
- C-H: C=NCc1[c]cco1 + [H]; 120.0